# Computed electron affinities of radicals (gas phase, 298.15 K, ±0.5 kcal/mol)

radical	anion	electron affinity (kcal/mol)
C#CCC1CCC([S])C1	C#CCC1CCC([S-])C1	52.0
[C]#CCC1CCC(S)C1	[C-]#CCC1CCC(S)C1	75.9